## Calculated bond lengths and angles (isolated molecules, atoms numbered as in the SMILES, hydrogens last)

### CP(C)[C@@H](O)[C@@H](O)C[Si](C)(C)C

bond	length (Å)
C1-P2	1.832
P2-C3	1.833
P2-C4	1.855
C4-O5	1.420
C4-C6	1.533
C6-O7	1.422
C6-C8	1.519
C8-Si9	1.890
Si9-C10	1.864
Si9-C11	1.868
Si9-C12	1.872
C1-H13	1.089
C1-H14	1.089
C1-H15	1.089
C3-H16	1.088
C3-H17	1.089
C3-H18	1.089
C4-H19	1.099
O5-H20	0.961
C6-H21	1.098
O7-H22	0.965
C8-H23	1.094
C8-H24	1.096
C10-H25	1.092
C10-H26	1.091
C10-H27	1.089
C11-H28	1.090
C11-H29	1.091
C11-H30	1.091
C12-H31	1.091
C12-H32	1.091
C12-H33	1.091

angle	value (degrees)
C1-P2-C3	100.1
C1-P2-C4	99.3
C3-P2-C4	100.3
P2-C4-O5	110.2
P2-C4-C6	110.4
O5-C4-C6	112.2
C4-C6-O7	109.2
C4-C6-C8	112.8
O7-C6-C8	107.2
C6-C8-Si9	114.3
C8-Si9-C10	111.2
C8-Si9-C11	108.9
C8-Si9-C12	107.2
C10-Si9-C11	110.6

### CP(C)[C@@H](O)[C@H](O)C[Si](C)(C)C

bond	length (Å)
C1-P2	1.837
P2-C3	1.839
P2-C4	1.865
C4-O5	1.433
C4-C6	1.523
C6-O7	1.423
C6-C8	1.516
C8-Si9	1.887
Si9-C10	1.871
Si9-C11	1.864
Si9-C12	1.869
C1-H13	1.090
C1-H14	1.089
C1-H15	1.090
C3-H16	1.089
C3-H17	1.090
C3-H18	1.091
C4-H19	1.097
O5-H20	0.959
C6-H21	1.098
O7-H22	0.962
C8-H23	1.094
C8-H24	1.095
C10-H25	1.091
C10-H26	1.091
C10-H27	1.091
C11-H28	1.091
C11-H29	1.091
C11-H30	1.089
C12-H31	1.091
C12-H32	1.092
C12-H33	1.091

angle	value (degrees)
C1-P2-C3	98.9
C1-P2-C4	99.7
C3-P2-C4	98.4
P2-C4-O5	114.5
P2-C4-C6	113.0
O5-C4-C6	105.0
C4-C6-O7	108.9
C4-C6-C8	113.8
O7-C6-C8	107.8
C6-C8-Si9	114.2
C8-Si9-C10	107.3
C8-Si9-C11	111.3
C8-Si9-C12	109.0
C10-Si9-C11	109.2

### CP(C)C[C@@H](O)[C@@H](O)P(C)C

bond	length (Å)
C1-P2	1.834
P2-C3	1.832
P2-C4	1.845
C4-C5	1.523
C5-O6	1.427
C5-C7	1.524
C7-O8	1.417
C7-P9	1.857
P9-C10	1.837
P9-C11	1.837
C1-H12	1.089
C1-H13	1.089
C1-H14	1.091
C3-H15	1.089
C3-H16	1.091
C3-H17	1.089
C4-H18	1.094
C4-H19	1.092
C5-H20	1.096
O6-H21	0.964
C7-H22	1.099
O8-H23	0.964
C10-H24	1.090
C10-H25	1.089
C10-H26	1.089
C11-H27	1.088
C11-H28	1.090
C11-H29	1.088

angle	value (degrees)
C1-P2-C3	100.0
C1-P2-C4	99.8
C3-P2-C4	99.3
P2-C4-C5	111.8
C4-C5-O6	111.1
C4-C5-C7	114.0
O6-C5-C7	104.5
C5-C7-O8	110.7
C5-C7-P9	113.7
O8-C7-P9	111.8
C7-P9-C10	97.3
C7-P9-C11	101.8
C10-P9-C11	98.3

### CP(C)C[C@@H](O)[C@H](O)S

bond	length (Å)
C1-P2	1.834
P2-C3	1.837
P2-C4	1.848
C4-C5	1.517
C5-O6	1.424
C5-C7	1.531
C7-O8	1.394
C7-S9	1.841
C1-H10	1.089
C1-H11	1.089
C1-H12	1.091
C3-H13	1.089
C3-H14	1.090
C3-H15	1.091
C4-H16	1.092
C4-H17	1.092
C5-H18	1.096
O6-H19	0.964
C7-H20	1.087
O8-H21	0.965
S9-H22	1.336

angle	value (degrees)
C1-P2-C3	99.1
C1-P2-C4	98.0
C3-P2-C4	99.4
P2-C4-C5	113.2
C4-C5-O6	107.2
C4-C5-C7	111.8
O6-C5-C7	108.8
C5-C7-O8	111.2
C5-C7-S9	106.4
O8-C7-S9	112.4